Reaction enthalpies from bond strengths, computed (isolated molecules, 298.15 K, bond dissociation enthalpies in kcal/mol, from a machine-learned potential, ±0.5 kcal/mol)

C=CCSC=CB(O)O + N -> NB(O)O + C=CCSC=C
Broken: B-C in C=CCSC=CB(O)O 118.1, N-H in N 107.2
Formed: B-N in NB(O)O 128.7, C-H in C=CCSC=C 111.0
ΔH = 225.3 - 239.7 = -14.4 kcal/mol

C=CCSC=CC#CC + BrBr -> CC#CBr + C=CCSC=CBr
Broken: C-C in C=CCSC=CC#CC 139.1, Br-Br in BrBr 46.0
Formed: C-Br in CC#CBr 95.5, C-Br in C=CCSC=CBr 81.1
ΔH = 185.1 - 176.6 = 8.5 kcal/mol

C=CCSC=CCCO + OO -> C=CC(O)SC=CCCO + O
Broken: C-H in C=CCSC=CCCO 83.5, O-O in OO 50.1
Formed: C-O in C=CC(O)SC=CCCO 77.8, H-O in O 118.6
ΔH = 133.6 - 196.4 = -62.8 kcal/mol